Distorted molecules, computed positions (Å) and forces (eV/Å, ±0.009). Atoms in the order of the SMILES, hydrogens last

**O=[N+]([O-])/C=C/C=C/c1ccc(F)cc1**

Energy above the relaxed shape: 5.055 eV

O1: at (1.194, 1.590, -5.570); force (-2.178, 2.081, -6.717)
N2: at (1.683, 1.158, -4.642); force (-0.140, -1.051, 8.807)
O3: at (2.833, 1.122, -4.287); force (2.139, -0.451, -0.896)
C4: at (0.702, 0.920, -3.481); force (1.133, -1.547, 1.606)
C5: at (1.156, 0.485, -2.227); force (-1.009, 1.159, -3.557)
C6: at (0.311, 0.154, -1.132); force (-8.852, 4.845, -14.338)
C7: at (0.535, -0.151, -0.032); force (10.584, -3.133, 13.084)
C8: at (-0.113, -0.340, 1.183); force (-0.926, -0.929, 0.865)
C9: at (0.565, -0.729, 2.395); force (-0.472, -0.116, 0.062)
C10: at (-0.062, -1.035, 3.545); force (-5.653, 0.608, 0.659)
C11: at (-1.633, -0.923, 3.510); force (3.205, -1.460, 4.231)
F12: at (-2.453, -1.211, 4.672); force (2.295, 0.485, -1.988)
C13: at (-2.261, -0.593, 2.446); force (-2.100, 2.011, -7.109)
C14: at (-1.430, -0.280, 1.075); force (-4.809, -0.869, 5.401)
H15: at (-0.307, 1.083, -3.842); force (0.021, -0.171, 0.362)
H16: at (2.211, 0.447, -2.096); force (0.734, -0.221, 0.051)
H17: at (-0.933, 0.343, -1.331); force (3.261, -0.527, -0.151)
H18: at (1.720, -0.159, 0.175); force (-1.996, -0.313, -0.412)
H19: at (1.607, -0.861, 2.401); force (1.304, 0.181, -0.361)
H20: at (0.219, -1.236, 4.558); force (1.180, -0.289, -0.083)
H21: at (-3.394, -0.508, 2.377); force (1.762, -0.191, 0.264)
H22: at (-2.054, -0.032, 0.217); force (0.521, -0.102, 0.220)

**NC(=O)N[C@H]1CO1**

Energy above the relaxed shape: 0.292 eV

N1: at (1.378, -1.117, -0.908); force (-0.306, 0.250, 0.197)
C2: at (1.599, -0.342, 0.206); force (-0.199, 0.956, 1.147)
O3: at (2.672, -0.245, 0.764); force (0.135, -0.186, -0.196)
N4: at (0.481, 0.355, 0.727); force (-1.158, -4.200, -6.237)
C5: at (-0.834, -0.068, 0.278); force (0.656, 0.791, 0.812)
C6: at (-1.874, 0.947, 0.180); force (-0.157, -0.076, 0.025)
O7: at (-1.283, 0.396, -0.999); force (0.308, 0.008, 0.111)
H8: at (2.228, -1.440, -1.335); force (0.005, 0.038, 0.051)
H9: at (0.657, -0.820, -1.544); force (-0.025, -0.007, -0.011)
H10: at (0.604, 0.829, 1.510); force (0.626, 2.379, 4.113)
H11: at (-1.107, -1.101, 0.462); force (0.136, 0.035, 0.015)
H12: at (-2.906, 0.672, 0.349); force (-0.026, 0.013, -0.032)
H13: at (-1.606, 1.976, 0.379); force (0.006, -0.002, 0.005)